## Tautomers, computed (isolated molecules, 298.15 K, machine-learned potential, ±3 kJ/mol)

tautomer A	tautomer B	ΔH (A to B) (kJ/mol)	ΔG (A to B) (kJ/mol)
CC=c1ccc2c(c1)C(=N)C=CC=2	C=Cc1ccc2cccc(N)c2c1	-111	-109
C=Cc1ccc2cccc(NC(=C)O)c2c1	C=Cc1ccc2cccc(NC(C)=O)c2c1	-95	-99
CC=c1ccc2c(c1)C(=NC(C)=O)C=CC=2	C=Cc1ccc2cccc(NC(C)=O)c2c1	-129	-127
C=C(O)N=C1C=CC=c2ccc(=CC)cc21	C=Cc1ccc2cccc(NC(C)=O)c2c1	-197	-199
C=Cc1ccc2cccc(N=C(C)O)c2c1	C=Cc1ccc2cccc(NC(C)=O)c2c1	-35	-38
CC=c1ccc2c(c1)C(=O)C=CC=2	C=Cc1ccc2cccc(O)c2c1	-79	-76